Relaxed molecules: calculated positions (Å); atoms in no particular order

19
C5H11NO2
H 2.093 2.988 -0.341
H 1.123 -1.048 1.207
C -0.980 -0.899 0.824
N 2.027 2.231 -1.009
C 0.318 -0.328 1.356
H 1.626 0.177 -1.012
H -1.761 -1.823 -2.198
H 2.682 0.712 0.268
H -1.786 -0.170 0.964
O -0.072 1.960 0.840
C 1.791 0.991 -0.302
C -1.978 -1.639 -1.151
H -2.782 -0.901 -1.073
H 0.214 -0.128 2.423
C 0.618 0.981 0.654
O -0.794 -1.163 -0.551
H -1.247 -1.819 1.353
H -2.308 -2.570 -0.681
H 1.216 2.449 -1.573

Bonds of each atom but hydrogen, with their lengths:
C3: C5 1.515, H9 1.096, O16 1.412, H17 1.094
N4: H1 1.012, C11 1.447, H19 1.012
C5: H2 1.090, C3 1.515, H14 1.091, C15 1.515
O10: C15 1.212
C11: N4 1.447, H6 1.093, H8 1.094, C15 1.513
C12: H7 1.085, H13 1.094, O16 1.410, H18 1.094
C15: C5 1.515, O10 1.212, C11 1.513
O16: C3 1.412, C12 1.410

Double bond: O10=C15

SMILES: COCCC(=O)CN

Atoms in the order of the SMILES: C12, O16, C3, C5, C15, O10, C11, N4


11
C3H4F2O2
O -0.586 -0.175 0.471
F -2.291 -0.521 -0.957
F 2.835 -0.052 -0.361
C 1.716 -0.481 0.289
C -1.824 0.305 0.021
H 1.601 -1.555 0.151
C 0.495 0.213 -0.262
O 0.464 0.971 -1.180
H -2.497 0.256 0.868
H 1.804 -0.266 1.354
H -1.720 1.303 -0.395

Bonds of each atom but hydrogen, with their lengths:
O1: C5 1.402, C7 1.362
F2: C5 1.363
F3: C4 1.363
C4: F3 1.363, H6 1.089, C7 1.509, H10 1.090
C5: O1 1.402, F2 1.363, H9 1.083, H11 1.086
C7: O1 1.362, C4 1.509, O8 1.191
O8: C7 1.191

Double bond: C7=O8

SMILES: O=C(CF)OCF

Atoms in the order of the SMILES: O8, C7, C4, F3, O1, C5, F2